Deprotonation enthalpies of COC(=O)CSCS (calculated, gas phase, 298.15 K, ±0.02 eV)

ion formed,atom,deprotonation enthalpy (eV)
COC(=O)CSC[S-],S,14.903
COC(=O)[CH-]SCS,C,15.284